**Geometry, calculated (gas phase, Å, at the energy minimum)**

**C#C[C@H]1S[C@H](C)Cc2sc([Si](C)(C)CS(N)(=O)=O)nc21, C12H18N2O2S3Si**

Rotational constants (GHz): 0.414, 0.172, 0.147

38
C#C[C@H]1S[C@H](C)Cc2sc([Si](C)(C)CS(N)(=O)=O)nc21
H -0.8426 -3.4410 -4.6080
C 0.5290 -2.9467 0.4297
C -0.3575 -0.4605 -1.7813
H -0.0885 2.9423 3.3491
H 0.1401 5.0939 0.7355
H 2.6508 1.8276 2.0477
N 0.5443 0.1108 3.0194
H 0.7306 4.4157 -0.7819
S 0.8303 -3.2301 -2.2723
H 2.5349 3.5816 2.2334
Si 0.6180 2.6863 0.9770
H -1.4473 -3.0000 -1.6392
C 1.0985 -2.2824 -0.7422
H -0.9405 4.1421 -0.2803
H -2.0684 -1.0097 -2.9279
O -1.7079 0.2645 1.8622
H 0.5667 -0.5356 3.7955
C -1.4314 -3.6072 -3.7054
C 0.5616 -0.8823 -0.8634
C 0.0250 -3.4635 1.3952
H -2.4647 -3.3330 -3.9185
C -1.0115 -1.2770 -2.8513
N 0.9803 0.0566 0.0413
H -0.4226 -3.9232 2.2413
C 0.4038 1.2193 -0.1693
O -1.4533 0.8060 4.2668
S -0.6901 1.1971 -1.5046
C 0.0868 4.2256 0.0773
H -1.3980 -4.6672 -3.4626
H -0.5497 -1.0694 -3.8199
S -0.9359 0.8159 2.9338
C -0.5312 2.4695 2.4713
H -1.4976 2.9380 2.2749
C -0.9005 -2.7682 -2.5559
C 2.3828 2.7532 1.5402
H 2.1826 -2.2273 -0.6332
H 0.8190 -0.3103 2.1334
H 3.0542 2.8889 0.6923

**C#C[C@H]1S[C@](N)(S(N)(=O)=O)C[C@]1(OC(F)(F)Oc1nnon1)SC, C9H11F2N5O5S3**

Rotational constants (GHz): 0.383, 0.122, 0.110

35
C#C[C@H]1S[C@](N)(S(N)(=O)=O)C[C@]1(OC(F)(F)Oc1nnon1)SC
O -5.4595 1.5057 1.6248
H 1.5031 -1.0017 -2.0037
C 0.7337 -1.2878 0.5511
H 1.3562 1.1134 1.9688
S -1.2343 -1.4503 -1.2704
H -2.6776 -0.9886 -3.0403
H 4.5413 -0.3332 2.4198
F -1.6889 -0.0218 1.5802
H 0.6867 2.6823 -3.9070
H -1.9822 0.5253 -2.4396
C 0.8303 1.8879 -3.2166
N -4.8644 1.2412 -0.4167
C 0.9762 0.9851 -2.4332
O 2.7855 -2.3437 2.7229
C 2.0058 -0.5609 1.0219
N 1.9207 0.3010 2.1785
H 5.0427 -0.7227 0.8516
C 1.2241 -0.0860 -1.4829
O -2.5649 1.1324 -0.1151
F -1.3173 2.0939 1.4539
H 0.0772 -1.4886 1.3922
N -4.0996 1.4220 1.6701
N 4.6271 -1.0508 1.7123
N -5.8772 1.3908 0.3115
O 3.4125 -2.6905 0.3373
C -1.7621 -0.5019 -2.7109
C -1.4668 0.9856 0.7284
S 3.2265 -1.8363 1.4631
C 0.0654 -0.4441 -0.5317
C -3.7794 1.2615 0.4246
H -1.0238 -0.5384 -3.5045
O -0.3587 0.8412 -0.0102
H 1.5270 -0.2009 2.9657
S 2.6049 0.4160 -0.3866
H 1.0099 -2.2372 0.0904

**C#C[C@H]1S[C@](N)(S(N)(=O)=O)C[C@@]1(OC(F)(F)Oc1nnon1)SC, C9H11F2N5O5S3**

Rotational constants (GHz): 0.418, 0.127, 0.123

35
C#C[C@H]1S[C@](N)(S(N)(=O)=O)C[C@@]1(OC(F)(F)Oc1nnon1)SC
H 3.4909 -0.3385 -0.3726
C -0.7197 2.9681 2.1354
H -2.3636 0.9146 -4.4606
S -1.5883 1.5939 -1.1319
F 0.0614 -2.0541 3.2709
N -3.0541 0.5226 -3.8341
H 2.2748 -0.8711 -1.5459
F -1.4133 -0.5169 2.9662
O 0.6246 0.1010 3.1751
H 0.6703 0.9883 -2.6009
N -0.0981 0.4813 -3.0229
N 3.8580 -0.8943 2.8859
C -0.1773 -0.9054 2.6484
C -0.1417 -0.1298 0.3107
H 0.2462 -0.3368 -3.5120
C -1.2581 0.9179 0.5337
H -2.1439 0.3851 0.8778
S 1.4487 0.7189 0.0938
C -0.9538 2.0253 1.4245
O -1.8451 -1.6261 -3.7547
C 2.4581 -0.6563 -0.4961
H -3.5596 1.2172 -3.3018
H -0.4985 3.7864 2.7756
O -3.4441 -1.0063 -1.9477
C 1.9469 -0.0627 3.1953
H 2.2902 -1.5377 0.1173
C -1.0430 0.0940 -2.0004
S -2.4404 -0.6527 -2.8955
C -0.6027 -0.9023 -0.9200
O 3.9619 0.3093 3.5518
N 2.7179 0.8249 3.7451
N 2.6389 -1.1250 2.6698
H 0.1628 -1.5734 -1.3011
H -1.4566 -1.5047 -0.6069
O -0.0495 -1.1547 1.3277

**C#C[C@H]1S[C@@](N)(S(N)(=O)=O)C[C@]1(OC(F)(F)Oc1nnon1)SC, C9H11F2N5O5S3**

Rotational constants (GHz): 0.312, 0.144, 0.130

35
C#C[C@H]1S[C@@](N)(S(N)(=O)=O)C[C@]1(OC(F)(F)Oc1nnon1)SC
O 0.6601 2.3986 4.4155
S 1.5936 -2.9867 -0.7273
O 1.7324 -3.9115 -1.8091
C -3.0249 0.0685 -0.3837
C 0.0684 2.8820 2.4810
N 1.0753 3.0253 3.2847
H 3.9135 1.9257 0.0363
N -0.6118 1.8845 4.2096
C 0.0028 -0.8367 -0.1405
H -4.0152 0.2786 -0.7801
O -0.2907 1.4144 0.3801
C -0.5915 2.7256 0.2588
F -1.9101 2.9447 0.3477
N 0.8366 -3.6802 0.5522
H 0.5441 1.5286 -2.4989
N -0.9731 2.1830 3.0439
F -0.1823 3.2705 -0.8792
H -2.8751 0.6516 0.5206
C 0.3354 -1.8056 -1.2683
H -1.5049 -1.9844 -2.0459
O 0.0512 3.4335 1.2646
H -0.8133 -1.2234 0.4629
H 1.5018 -3.8838 1.2847
O 2.7170 -2.2959 -0.1886
S -1.8687 0.5848 -1.6686
H 0.8801 -0.7043 0.4948
H -2.9422 -0.9953 -0.1752
C 3.0346 1.6162 -0.4731
C -0.3091 0.5228 -0.7499
N -0.7889 -2.6052 -1.6839
C 0.8461 0.8013 -1.7461
C 2.0473 1.2534 -1.0592
H -0.5045 -3.2190 -2.4392
H 0.2695 -4.4732 0.2900
S 1.0965 -0.7884 -2.6105

**C#C[C@H]1S[C@@](N)(S(N)(=O)=O)C[C@@]1(OC(F)(F)Oc1nnon1)SC, C9H11F2N5O5S3**

Rotational constants (GHz): 0.325, 0.133, 0.109

35
C#C[C@H]1S[C@@](N)(S(N)(=O)=O)C[C@@]1(OC(F)(F)Oc1nnon1)SC
N 5.4692 -2.0285 -1.4428
H 1.3349 1.7414 -0.1507
H -1.9116 4.2342 1.0741
C -0.7140 -0.6843 0.0374
C -0.3862 1.6003 0.9212
O 2.5099 -0.3655 -1.3419
F 1.5722 -2.3839 -1.2678
O 0.4072 -0.5183 -0.8811
H -1.4047 -0.0231 1.9213
S -1.0634 2.5892 2.2926
H -2.5869 -2.5708 -1.4402
H 1.5324 1.9816 1.4800
C 3.6864 -0.9261 -1.6535
H -5.2364 -0.5488 0.6731
N 4.3018 -0.6494 -2.7606
H -1.7955 -0.1972 -1.7738
C -1.6247 -3.0008 -1.1730
H -0.8783 -2.8020 -1.9375
O -2.3909 2.1522 2.5640
C -1.8397 0.0601 -0.7164
C -4.2681 -0.3905 0.2665
H -1.7341 -4.0767 -1.0616
H 0.3585 -0.1995 1.8855
C 1.5677 -1.1663 -0.7039
C -3.1640 -0.2030 -0.1760
H -0.2658 4.4516 1.3987
O 5.4632 -1.3394 -2.6495
N 4.3982 -1.7718 -0.8385
S -1.3877 1.8294 -0.5817
N 0.9303 2.1474 0.6823
S -1.0741 -2.3976 0.4331
C -0.5087 0.1180 1.3145
N -1.1577 4.1144 1.7365
O -0.0452 2.5573 3.2935
F 1.9059 -1.3338 0.5764

**C#C[C@H]1S[C@H](NC)C[C@H](N(C)C/C=N\O)S1, C10H17N3OS2**

Rotational constants (GHz): 0.538, 0.339, 0.300

33
C#C[C@H]1S[C@H](NC)C[C@H](N(C)C/C=N\O)S1
H -0.8199 -0.4367 -1.4215
H 3.1403 -0.7888 -1.1013
H 2.8096 0.1963 -2.5389
C 2.2919 1.6785 -0.4241
C -0.6754 1.0032 3.3537
O -0.1048 2.7003 -1.4879
H 1.7477 -1.1529 -2.1358
C -0.3859 -0.9760 -0.5735
C -0.2120 -0.0475 2.9859
N 0.3584 3.2600 -0.3099
S 1.6848 -0.9763 1.2883
H -4.0391 -0.5916 -0.3606
C -3.5097 -1.2737 -1.0237
N -2.5918 -2.0841 -0.2348
H -3.0292 -0.6810 -1.8099
C 0.6719 -0.0715 0.0423
H 0.3993 1.8712 -1.6378
H -2.2003 -2.8308 -0.7942
C 1.4392 2.7671 0.1686
H 2.8588 2.0977 -1.2600
H 0.1710 0.7272 0.5934
H -1.9568 -0.4119 0.7946
H -4.2439 -1.9276 -1.4881
H 1.7641 3.2341 1.0888
C 2.3483 -0.3498 -1.7185
C -1.5249 -1.3273 0.3827
N 1.5015 0.5658 -0.9626
H 3.0125 1.3374 0.3268
H 0.0589 -1.9036 -0.9376
H -1.0815 1.9233 3.6950
S -0.9859 -2.3564 1.7844
C 0.3265 -1.2941 2.4579
H 0.7763 -1.8803 3.2586